Reaction enthalpies from bond strengths (computed, isolated molecules, 298.15 K, bond dissociation enthalpies in kcal/mol, machine-learned potential, ±0.5 kcal/mol):

CCC(=S)CC(=O)O + F -> O=C(O)CF + CCC=S: ΔH 20.1 kcal/mol
  broken: C-C in CCC(=S)CC(=O)O 78.6, F-H in F 136.3
  formed: C-F in O=C(O)CF 104.0, C-H in CCC=S 90.8